Calculated geometry (isolated molecules, Å, at the energy minimum)

31
C10H11BrN6OS2
H 0.82 2.03 0.54
N 0.78 -0.08 -0.13
H -4.88 0.33 2.02
C -1.16 -0.26 1.36
H 2.37 1.73 2.67
N 2.65 0.40 -2.92
H 3.37 -0.35 -4.69
C -2.31 0.31 0.52
S 1.28 -0.40 2.49
C 2.13 -1.84 -3.71
N -4.28 0.58 1.25
C 1.87 0.03 -1.89
H -4.04 -0.76 -0.43
C 2.68 0.72 2.41
N 1.55 0.75 -0.80
H 3.14 0.71 1.42
Br -1.95 1.07 -1.23
C 2.76 -0.56 -3.82
S -1.96 0.36 2.88
H -1.09 -1.35 1.30
H -3.47 -1.45 1.13
C -3.60 -0.53 0.54
N 1.37 -2.21 -2.71
H 2.28 -2.56 -4.51
H 3.40 0.36 3.14
C 0.23 0.33 1.18
H -2.96 2.27 1.62
C 1.26 -1.24 -1.78
N 0.55 -1.28 -0.63
C -3.01 1.18 1.57
O 0.20 1.71 1.22

Structure: CS[C@](O)([C@H]1S[C@@H]2NC[C@@]21Br)n1nc2nccnc2n1

21
C5H12N2O2
O 1.00 1.31 0.03
H 0.16 -2.33 1.28
C 2.36 1.62 0.29
H -3.28 -0.07 0.39
N 1.02 -2.36 0.76
H -1.21 1.16 -1.48
H 3.03 1.09 -0.39
H -3.61 0.95 -1.02
C 1.55 -1.02 0.66
H 2.64 1.40 1.32
O -2.94 -0.91 -1.47
H 2.41 -1.03 -0.00
H 0.76 -2.68 -0.16
H -2.21 -1.46 -1.18
C -1.53 0.79 -0.50
C -2.93 0.21 -0.61
C 0.57 0.03 0.18
H -1.52 1.63 0.19
H 2.45 2.68 0.11
N -0.64 -0.27 -0.06
H 1.93 -0.71 1.64

Structure: CO/C(CN)=N\CCO

33
C16H16O
C -1.15 -2.44 0.38
C -1.66 2.01 1.79
C -0.38 -1.42 -1.67
H 0.85 -2.59 -0.37
H -1.87 -0.32 -2.76
H 0.66 1.07 -2.18
H 2.67 1.51 3.47
C -2.68 -1.16 -0.96
C -0.14 -2.19 -0.54
C -1.67 -0.91 -1.88
O 3.21 -0.47 -0.90
H -3.67 -0.76 -1.14
C 2.01 1.40 2.63
H 3.51 0.58 1.32
H -1.99 1.97 2.83
C -2.43 -1.92 0.17
C 0.73 -1.05 -2.61
C 2.48 0.88 1.43
H -2.28 1.34 1.20
C 1.62 0.75 0.34
H -0.40 1.00 -0.36
H 0.30 2.15 3.69
C 2.16 0.15 -0.91
C 0.29 1.13 0.47
H -0.95 -3.04 1.26
C 1.40 0.28 -2.22
H -3.22 -2.12 0.89
C 0.67 1.76 2.75
H 1.50 -1.83 -2.62
H 2.14 0.54 -2.98
H -1.82 3.03 1.43
H 0.35 -0.96 -3.63
C -0.21 1.63 1.67

Structure: Cc1cccc(C(=O)CCc2ccccc2)c1

37
C13H23P
H -0.74 1.60 -1.35
H -2.87 2.67 0.41
C 0.41 -1.30 1.00
C -1.41 0.19 0.16
H -1.68 -1.54 1.44
C 3.05 0.86 0.27
H 1.71 -3.02 -0.69
H 1.13 1.58 0.99
H 3.73 1.16 -0.54
H -3.88 -0.87 1.76
H -0.85 -0.07 -1.89
P -3.20 0.33 -0.26
H -4.99 0.44 1.37
H -1.26 -1.92 -0.22
C 3.25 -1.48 -1.01
C -1.06 -1.23 0.60
H 1.68 2.43 -0.45
H 0.58 -0.62 1.85
H 3.14 -1.16 1.16
H -1.21 0.88 0.99
H 3.50 1.20 1.20
C -3.35 2.15 -0.43
H -3.43 0.80 2.14
H -4.41 2.42 -0.44
C 0.95 0.39 -0.82
H 1.44 0.41 -1.80
C 2.83 -0.66 0.24
H 4.03 -2.22 -0.88
C 1.65 1.45 0.04
H 0.67 -2.30 1.36
H 1.33 -2.02 -2.11
C -3.93 0.16 1.42
H -2.91 2.49 -1.36
C 1.35 -0.92 -0.13
C 1.80 -2.02 -1.12
C -0.55 0.57 -1.05
H 3.52 -0.83 -1.85

Structure: CP(C)[C@H]1CC[C@]23CC[C@H]2CC[C@@H]3C1

37
C13H23P
C -0.16 1.03 0.90
P -0.31 2.15 2.37
C 0.29 -0.89 -1.03
H -1.85 -0.59 -1.01
C 1.28 0.51 0.78
H -1.17 -2.77 0.93
H -2.21 -2.83 -0.48
C 1.34 -0.86 0.08
H -2.74 2.26 2.16
C -1.07 -0.95 -0.33
C -1.23 -2.51 -0.13
C 0.84 -0.15 -2.28
H -0.64 -1.99 -2.53
C -1.92 2.96 2.00
H 1.56 0.66 -2.11
H 1.40 -1.75 -3.81
H 1.13 -1.64 0.81
H -2.06 3.79 2.68
H 2.35 -1.04 -0.30
C 1.40 -1.54 -2.74
H -1.97 3.33 0.97
H 0.57 3.83 0.80
C -1.13 -0.15 0.98
H 0.05 0.20 -2.95
H 0.73 -3.53 -0.31
C 0.25 -2.13 -1.90
H 2.39 -1.73 -2.33
H 1.84 3.18 1.86
H -0.85 -0.77 1.83
H -0.41 1.62 0.00
H 1.73 0.42 1.77
H 0.68 4.35 2.49
C 0.80 3.51 1.82
H -2.15 0.19 1.17
C -0.11 -3.25 -0.95
H 1.88 1.24 0.23
H -0.49 -4.15 -1.42

Structure: CP(C)[C@H]1CC[C@@]23CC[C@H]2CC[C@H]3C1